Reaction enthalpies from bond strengths, computed (gas phase, 298.15 K, bond dissociation enthalpies in kJ/mol, ±2 kJ/mol):

OCc1cnccc1Cc1ccccc1 + water, O → Oc1cnccc1Cc1ccccc1 + methanol, CO
Broken: C-C in OCc1cnccc1Cc1ccccc1 420.6, O-H in water, O 496.4
Formed: C-O in Oc1cnccc1Cc1ccccc1 469.8, C-H in methanol, CO 401.6
ΔH = 917.0 - 871.4 = 45.6 kJ/mol

CC(=O)OCC(C)CF + hydrogen chloride, Cl → CC(Cl)CF + methyl acetate, COC(C)=O
Broken: C-C in CC(=O)OCC(C)CF 372.4, Cl-H in hydrogen chloride, Cl 431.1
Formed: C-Cl in CC(Cl)CF 355.1, C-H in methyl acetate, COC(C)=O 415.7
ΔH = 803.5 - 770.8 = 32.7 kJ/mol

NCc1c[nH]c2cc(CO)ccc12 + water, O → OCc1ccc2c(O)c[nH]c2c1 + methylamine, CN
Broken: C-C in NCc1c[nH]c2cc(CO)ccc12 428.8, O-H in water, O 496.4
Formed: C-O in OCc1ccc2c(O)c[nH]c2c1 470.6, C-H in methylamine, CN 387.8
ΔH = 925.2 - 858.4 = 66.8 kJ/mol

CC(C)C(O)C(=O)OCCc1ccccc1 + hydrogen chloride, Cl → chloromethane, CCl + CCC(O)C(=O)OCCc1ccccc1
Broken: C-C in CC(C)C(O)C(=O)OCCc1ccccc1 377.8, Cl-H in hydrogen chloride, Cl 431.1
Formed: C-Cl in chloromethane, CCl 349.7, C-H in CCC(O)C(=O)OCCc1ccccc1 420.6
ΔH = 808.9 - 770.3 = 38.6 kJ/mol

CN(C)c1ccncc1 + bromine, BrBr → CN(C)c1ccnc(Br)c1 + hydrogen bromide, Br
Broken: C-H in CN(C)c1ccncc1 447.9, Br-Br in bromine, BrBr 192.5
Formed: C-Br in CN(C)c1ccnc(Br)c1 327.2, H-Br in hydrogen bromide, Br 364.7
ΔH = 640.4 - 691.9 = -51.5 kJ/mol